Reaction enthalpies from bond strengths (computed, gas phase, 298.15 K, bond dissociation enthalpies in kJ/mol, from a machine-learned potential, ±3 kJ/mol):

C=CS(=O)(=O)CCc1ccc(Cl)cc1 + C → C=CS(=O)(=O)CC + Cc1ccc(Cl)cc1; broken C-C in C=CS(=O)(=O)CCc1ccc(Cl)cc1 339, C-H in C 438; formed C-C in C=CS(=O)(=O)CC 391, C-H in Cc1ccc(Cl)cc1 374; ΔH 777 - 765 = 12 kJ/mol

C=CS(=O)(=O)CCc1ccc(N)cc1 + C → C=CS(C)(=O)=O + CCc1ccc(N)cc1; broken S-C in C=CS(=O)(=O)CCc1ccc(N)cc1 310, C-H in C 438; formed S-C in C=CS(C)(=O)=O 301, C-H in CCc1ccc(N)cc1 425; ΔH 748 - 726 = 22 kJ/mol